Distorted molecules: computed positions (Å) and forces (eV/Å, ±0.009); atoms in the order of the SMILES, hydrogens last

# N#CC[C@@H]1N[C@H]1F

Energy above the relaxed shape: 0.888 eV

Positions:
N1 -1.292 -2.130 0.960
C2 -0.254 -1.665 0.656
C3 0.881 -0.870 0.205
C4 0.547 0.515 -0.173
N5 -0.355 1.362 0.477
C6 -0.714 0.918 -0.683
F7 -0.708 1.856 -1.672
H8 1.339 -1.447 -0.616
H9 1.571 -0.843 1.062
H10 1.469 1.117 -0.650
H11 -0.904 0.889 1.247
H12 -1.540 0.183 -0.881

Forces:
N1 1.993 0.655 -0.442
C2 -2.639 -0.411 0.439
C3 0.801 -1.409 0.881
C4 4.575 0.773 -2.593
N5 -1.133 1.578 7.927
C6 -3.300 -2.238 -6.389
F7 -0.262 0.346 -0.573
H8 0.067 0.551 0.266
H9 0.128 -0.139 -0.400
H10 -2.027 -1.541 1.272
H11 0.976 1.002 -0.870
H12 0.822 0.834 0.483

# COP(=O)(Cc1ccc(C)cc1)OC

Energy above the relaxed shape: 3.730 eV

Positions:
C1 1.001 1.721 1.095
O2 1.162 1.827 -0.328
P3 1.744 0.601 -1.149
O4 2.683 -0.227 -0.388
C5 0.324 -0.268 -1.820
C6 -0.231 -0.886 -0.764
C7 -1.829 -0.068 -0.530
C8 -2.662 -0.424 0.525
C9 -2.286 -1.413 1.432
C10 -3.171 -1.771 2.594
C11 -1.056 -2.042 1.246
C12 -0.221 -1.691 0.192
O13 2.314 1.307 -2.439
C14 3.563 2.005 -2.329
H15 1.070 2.728 1.492
H16 0.023 1.299 1.321
H17 1.784 1.094 1.514
H18 -0.186 0.395 -2.517
H19 0.707 -1.123 -2.379
H20 -2.138 0.706 -1.221
H21 -3.617 0.073 0.642
H22 -2.975 -1.118 3.445
H23 -2.999 -2.796 2.917
H24 -4.222 -1.667 2.332
H25 -0.746 -2.817 1.934
H26 0.741 -2.174 0.078
H27 4.313 1.361 -1.879
H28 3.854 2.276 -3.338
H29 3.432 2.903 -1.728

Forces:
C1 -0.035 0.005 0.085
O2 -0.042 -0.146 -0.081
P3 0.725 0.355 -0.261
O4 -0.143 0.014 -0.052
C5 4.707 0.604 -4.008
C6 -12.461 6.463 1.138
C7 1.886 -1.642 0.641
C8 0.882 1.085 -1.931
C9 1.297 -1.404 0.718
C10 0.071 -0.040 -0.053
C11 -2.047 0.526 0.862
C12 4.352 -4.969 2.648
O13 0.022 0.030 -0.008
C14 -0.028 0.046 0.005
H15 0.006 0.002 -0.011
H16 0.006 -0.006 -0.023
H17 0.002 0.001 -0.010
H18 -0.614 -0.247 0.516
H19 0.776 0.356 -0.942
H20 0.158 0.008 -0.183
H21 -0.039 0.045 -0.028
H22 -0.021 0.039 0.005
H23 0.007 0.019 0.004
H24 -0.030 0.009 -0.017
H25 0.063 0.046 -0.109
H26 0.474 -1.186 1.109
H27 0.010 -0.015 0.001
H28 0.009 0.001 -0.014
H29 0.005 -0.001 -0.003